Dissociation curves (calculated, gas phase, molecules kept rigid in the shapes that they have in contact, zero with the same shapes far apart, ±0.004 eV)

O=C(S)[C@@H]1CO1 and CN (methylamine), S···N

{"distance_angstrom": 3.01, "interaction_energy_ev": -0.142}
{"distance_angstrom": 3.21, "interaction_energy_ev": -0.251}
{"distance_angstrom": 3.41, "interaction_energy_ev": -0.276}
{"distance_angstrom": 3.61, "interaction_energy_ev": -0.261}
{"distance_angstrom": 3.81, "interaction_energy_ev": -0.229}
{"distance_angstrom": 4.11, "interaction_energy_ev": -0.176}
{"distance_angstrom": 4.41, "interaction_energy_ev": -0.131}
{"distance_angstrom": 4.91, "interaction_energy_ev": -0.079}
{"distance_angstrom": 5.41, "interaction_energy_ev": -0.048}
{"distance_angstrom": 6.41, "interaction_energy_ev": -0.020}
{"distance_angstrom": 7.41, "interaction_energy_ev": -0.010}
{"distance_angstrom": 9.41, "interaction_energy_ev": -0.003}

OCCO[SiH3] and Oc1ccccc1 (phenol), O···H

{"distance_angstrom": 1.43, "interaction_energy_ev": -0.095}
{"distance_angstrom": 1.63, "interaction_energy_ev": -0.299}
{"distance_angstrom": 1.83, "interaction_energy_ev": -0.340}
{"distance_angstrom": 2.03, "interaction_energy_ev": -0.317}
{"distance_angstrom": 2.23, "interaction_energy_ev": -0.274}
{"distance_angstrom": 2.53, "interaction_energy_ev": -0.208}
{"distance_angstrom": 2.83, "interaction_energy_ev": -0.154}
{"distance_angstrom": 3.33, "interaction_energy_ev": -0.096}
{"distance_angstrom": 3.83, "interaction_energy_ev": -0.062}
{"distance_angstrom": 4.83, "interaction_energy_ev": -0.029}
{"distance_angstrom": 5.83, "interaction_energy_ev": -0.015}
{"distance_angstrom": 7.83, "interaction_energy_ev": -0.007}

N[C@@H](Br)C(=O)O and C=O (formaldehyde), H···O

{"distance_angstrom": 1.34, "interaction_energy_ev": -0.095}
{"distance_angstrom": 1.54, "interaction_energy_ev": -0.413}
{"distance_angstrom": 1.74, "interaction_energy_ev": -0.479}
{"distance_angstrom": 1.94, "interaction_energy_ev": -0.445}
{"distance_angstrom": 2.14, "interaction_energy_ev": -0.380}
{"distance_angstrom": 2.44, "interaction_energy_ev": -0.281}
{"distance_angstrom": 2.74, "interaction_energy_ev": -0.204}
{"distance_angstrom": 3.24, "interaction_energy_ev": -0.122}
{"distance_angstrom": 3.74, "interaction_energy_ev": -0.077}
{"distance_angstrom": 4.74, "interaction_energy_ev": -0.036}
{"distance_angstrom": 5.74, "interaction_energy_ev": -0.019}
{"distance_angstrom": 7.74, "interaction_energy_ev": -0.007}

CSSCN and CO (methanol), S···H

{"distance_angstrom": 2.08, "interaction_energy_ev": -0.139}
{"distance_angstrom": 2.28, "interaction_energy_ev": -0.249}
{"distance_angstrom": 2.48, "interaction_energy_ev": -0.275}
{"distance_angstrom": 2.68, "interaction_energy_ev": -0.261}
{"distance_angstrom": 2.88, "interaction_energy_ev": -0.229}
{"distance_angstrom": 3.18, "interaction_energy_ev": -0.175}
{"distance_angstrom": 3.48, "interaction_energy_ev": -0.127}
{"distance_angstrom": 3.98, "interaction_energy_ev": -0.073}
{"distance_angstrom": 4.48, "interaction_energy_ev": -0.042}
{"distance_angstrom": 5.48, "interaction_energy_ev": -0.016}
{"distance_angstrom": 6.48, "interaction_energy_ev": -0.007}
{"distance_angstrom": 8.48, "interaction_energy_ev": -0.002}

CC=O (acetaldehyde) and C1CCOC1 (tetrahydrofuran), C···O

{"distance_angstrom": 2.40, "interaction_energy_ev": -0.116}
{"distance_angstrom": 2.60, "interaction_energy_ev": -0.218}
{"distance_angstrom": 2.80, "interaction_energy_ev": -0.241}
{"distance_angstrom": 3.00, "interaction_energy_ev": -0.228}
{"distance_angstrom": 3.20, "interaction_energy_ev": -0.200}
{"distance_angstrom": 3.50, "interaction_energy_ev": -0.156}
{"distance_angstrom": 3.80, "interaction_energy_ev": -0.118}
{"distance_angstrom": 4.30, "interaction_energy_ev": -0.074}
{"distance_angstrom": 4.80, "interaction_energy_ev": -0.048}
{"distance_angstrom": 5.80, "interaction_energy_ev": -0.023}
{"distance_angstrom": 6.80, "interaction_energy_ev": -0.013}
{"distance_angstrom": 8.80, "interaction_energy_ev": -0.005}

[O-][N+]#CC(F)F and C=C (ethylene), N···C

{"distance_angstrom": 2.81, "interaction_energy_ev": -0.076}
{"distance_angstrom": 3.01, "interaction_energy_ev": -0.129}
{"distance_angstrom": 3.21, "interaction_energy_ev": -0.140}
{"distance_angstrom": 3.41, "interaction_energy_ev": -0.133}
{"distance_angstrom": 3.61, "interaction_energy_ev": -0.118}
{"distance_angstrom": 3.91, "interaction_energy_ev": -0.093}
{"distance_angstrom": 4.21, "interaction_energy_ev": -0.071}
{"distance_angstrom": 4.71, "interaction_energy_ev": -0.045}
{"distance_angstrom": 5.21, "interaction_energy_ev": -0.029}
{"distance_angstrom": 6.21, "interaction_energy_ev": -0.013}
{"distance_angstrom": 7.21, "interaction_energy_ev": -0.007}
{"distance_angstrom": 9.21, "interaction_energy_ev": -0.002}